# Vibrations, calculated (isolated molecules, harmonic)

## CCc1cnc(CO)nc1, C7H10N2O

Frequencies (harmonic, cm-1): 29, 57, 94, 190, 199, 241, 342, 368, 397, 419, 445, 532, 596, 660, 750, 763, 790, 861, 945, 987, 996, 1047, 1065, 1076, 1096, 1119, 1206, 1257, 1259, 1272, 1288, 1317, 1336, 1365, 1417, 1429, 1452, 1495, 1501, 1506, 1513, 1516, 1605, 1645, 3029, 3041, 3049, 3062, 3089, 3122, 3125, 3156, 3162, 3729
Zero-point energy: 104.4 kcal/mol
Entropy at 298.15 K (vibrations below 60 cm^-1 counted as 60): 406.7 J/(mol K)
Rotational constants (GHz): 3.897, 0.710, 0.639

## C[S@@](=O)[C@@H]1C=CCC[C@@H]1Br, C7H11BrOS

Frequencies (harmonic, cm-1): 74, 82, 113, 152, 195, 222, 260, 289, 303, 341, 362, 428, 492, 572, 603, 673, 698, 774, 823, 870, 912, 943, 955, 971, 990, 1004, 1029, 1089, 1101, 1113, 1181, 1189, 1199, 1248, 1268, 1324, 1331, 1340, 1377, 1390, 1428, 1459, 1474, 1478, 1488, 1700, 3002, 3026, 3038, 3042, 3079, 3101, 3123, 3150, 3159, 3167, 3188
Zero-point energy: 106.3 kcal/mol
Entropy at 298.15 K (vibrations below 60 cm^-1 counted as 60): 430.7 J/(mol K)
Rotational constants (GHz): 1.105, 0.726, 0.522

## C[Si](C)(CCl)c1nnon1, C4H8ClN3OSi

Frequencies (harmonic, cm-1): 23, 56, 68, 98, 134, 145, 159, 193, 198, 219, 283, 297, 441, 631, 662, 664, 674, 710, 710, 734, 777, 787, 839, 847, 879, 929, 1036, 1051, 1120, 1198, 1203, 1295, 1300, 1428, 1443, 1457, 1460, 1467, 1471, 1515, 3037, 3037, 3083, 3123, 3124, 3127, 3129, 3147
Zero-point energy: 79.2 kcal/mol
Entropy at 298.15 K (vibrations below 60 cm^-1 counted as 60): 464.3 J/(mol K)
Rotational constants (GHz): 2.009, 0.524, 0.479

## C[Si](C)(C)c1cccc(NC(=O)[C@@H]2CCSCO2)c1, C14H21NO2SSi

Frequencies (harmonic, cm-1): 14, 19, 29, 52, 65, 84, 90, 127, 158, 159, 175, 181, 189, 196, 212, 214, 251, 252, 271, 297, 308, 344, 367, 384, 427, 442, 488, 515, 563, 577, 630, 640, 675, 678, 690, 700, 703, 704, 712, 745, 768, 771, 795, 802, 851, 861, 863, 866, 869, 910, 932, 936, 962, 990, 1008, 1012, 1034, 1049, 1078, 1108, 1124, 1146, 1183, 1192, 1234, 1260, 1271, 1284, 1286, 1288, 1295, 1305, 1312, 1320, 1349, 1353, 1381, 1395, 1448, 1457, 1460, 1462, 1470, 1471, 1472, 1477, 1478, 1483, 1507, 1586, 1632, 1644, 1747, 2996, 3014, 3025, 3026, 3026, 3044, 3053, 3107, 3108, 3110, 3111, 3111, 3113, 3113, 3119, 3140, 3166, 3175, 3196, 3220, 3597
Zero-point energy: 206.0 kcal/mol
Entropy at 298.15 K (vibrations below 60 cm^-1 counted as 60): 629.3 J/(mol K)
Rotational constants (GHz): 0.779, 0.118, 0.108